Reaction enthalpies from bond strengths (calculated, gas phase, 298.15 K, bond dissociation enthalpies in kcal/mol, ±0.5 kcal/mol)

CC(C)Nc1nnsn1 + [H][H] (hydrogen) -> CC(C)N + c1nnsn1; broken N-C in CC(C)Nc1nnsn1 112.6, H-H in [H][H] (hydrogen) 104.1; formed N-H in CC(C)N 100.7, C-H in c1nnsn1 116.8; ΔH 216.7 - 217.5 = -0.8 kcal/mol